Calculated isomers of C21H26OS (gas phase, 298.15 K, ±1.4 kJ/mol)

isomer: relative enthalpy (kJ/mol)
- CC(C)(C)[C@@H]1SCCC[C@@]1(C)C(=O)c1cccc2ccccc12: 0.0
- CC(C)(C)[C@@H]1SCCC[C@]1(C)C(=O)c1cccc2ccccc12: 13.8